**Conformers of O=S(=O)(N[C@H]1CN[C@H]1CCO)[C@H]1CSc2nnccc2C1 (computed, gas phase, atoms numbered as in the SMILES, hydrogens last, machine-learned potential, ±0.1 kcal/mol)**

conformer: shape | relative energy (kcal/mol)
1: O1-S2-N4-C5 -8°; S2-N4-C5-C6 -175°; N7-C8-C9-C10 43°; C8-C9-C10-O11 78°; C9-C10-O11-H32 59°; hydrogen bond N4-H···O11 1.86 Å | 0.00
2: O1-S2-N4-C5 16°; S2-N4-C5-C6 172°; N7-C8-C9-C10 33°; C8-C9-C10-O11 69°; C9-C10-O11-H32 177°; hydrogen bond N4-H···O11 1.90 Å | 1.04
3: O1-S2-N4-C5 15°; S2-N4-C5-C6 180°; N7-C8-C9-C10 -61°; C8-C9-C10-O11 73°; C9-C10-O11-H32 -43°; hydrogen bond O11-H···N7 1.99 Å | 1.55
4: O1-S2-N4-C5 3°; S2-N4-C5-C6 -179°; N7-C8-C9-C10 -61°; C8-C9-C10-O11 72°; C9-C10-O11-H32 -43°; hydrogen bond O11-H···N7 1.99 Å | 1.80
5: O1-S2-N4-C5 17°; S2-N4-C5-C6 -179°; N7-C8-C9-C10 -72°; C8-C9-C10-O11 68°; C9-C10-O11-H32 -177°; hydrogen bond N7-H···O11 2.23 Å | 2.49